Computed isomers (isolated molecules, 298.15 K):

C6H7FO (±0.8 kJ/mol):

isomer        relative enthalpy (kJ/mol)
CC#CCO/C=C/F  1.0
CC#CCO/C=C\F  0.0

C12H25N2O2PS3 (±1.3 kJ/mol):

isomer                                                relative enthalpy (kJ/mol)
CS[C@@]1(S(=O)(=O)[C@@H]2CCSC2)CCC[C@@H]1[P@@](C)CNN  7.9
CS[C@@]1(S(=O)(=O)[C@@H]2CCSC2)CCC[C@@H]1[P@](C)CNN   10.6
CS[C@@]1(S(=O)(=O)[C@@H]2CCSC2)CCC[C@H]1[P@](C)CNN    0.0
CS[C@@]1(S(=O)(=O)[C@H]2CCSC2)CCC[C@@H]1[P@](C)CNN    9.5

C6H9NO3 (±0.8 kJ/mol):

isomer                     relative enthalpy (kJ/mol)
CC(=O)/C(C[C@@H]1CO1)=N\O  13.2
CC(=O)/C(C[C@@H]1CO1)=N/O  0.0

C4H5NO2S (±1.5 kJ/mol):

isomer             relative enthalpy (kJ/mol)
O[C@@H](S)c1ccno1  104.7
OCSc1ncco1         7.8
COc1cc(S)no1       131.5
COc1cc(O)ns1       0.0

C8H10F2 (±0.8 kJ/mol):

isomer                 relative enthalpy (kJ/mol)
C=C(C)/C=C\C(=C)C(F)F  26.2
C=C(C)/C=C/C(=C)C(F)F  0.0

C14H17FO (±1.1 kJ/mol):

isomer                              relative enthalpy (kJ/mol)
C=C[C@@H](CF)C[C@H](C=C)Oc1ccccc1   5.5
C=C[C@@H](CF)C[C@@H](C=C)Oc1ccccc1  0.0

C6H7NO2 (±1.7 kJ/mol):

isomer                         relative enthalpy (kJ/mol)
COc1ccncc1O                    26.7
CC#C/C(C)=C\[N+](=O)[O-]       423.5
CC(=O)Nc1ccoc1                 0.0
C=C(C)C1=C[C@@H]1[N+](=O)[O-]  467.8
CC(=O)CC(=O)CC#N               4.3
Oc1nc(C2CC2)co1                82.9

C13H16BBrN2O5 (±1.3 kJ/mol):

isomer                                               relative enthalpy (kJ/mol)
O=C(ON[C@@H]1CC[C@@H](Br)C1)c1cc(/C=N\O)cc(B(O)O)c1  4.4
O=C(ON[C@@H]1CC[C@H](Br)C1)c1cc(/C=N/O)cc(B(O)O)c1   0.0
O=C(ON[C@@H]1CC[C@H](Br)C1)c1cc(/C=N\O)cc(B(O)O)c1   9.5
O=C(ON[C@@H]1CC[C@@H](Br)C1)c1cc(/C=N/O)cc(B(O)O)c1  3.8